Computed reaction enthalpies from bond strengths (isolated molecules, 298.15 K, bond dissociation enthalpies in kJ/mol, ±3 kJ/mol)

OCc1nc2ccc(C3CC3)cc2[nH]1 + ClCl (chlorine) -> Cl (hydrogen chloride) + OCc1nc2c(Cl)cc(C3CC3)cc2[nH]1; broken H-C in OCc1nc2ccc(C3CC3)cc2[nH]1 478.0, Cl-Cl in ClCl (chlorine) 242.0; formed H-Cl in Cl (hydrogen chloride) 431.1, C-Cl in OCc1nc2c(Cl)cc(C3CC3)cc2[nH]1 407.7; ΔH 720.0 - 838.8 = -118.8 kJ/mol